**Calculated conformers (gas phase, atoms numbered as in the SMILES, hydrogens last, machine-learned potential, ±0.4 kJ/mol)**

**C#CC[C@H](C)CC(F)(F)F**

conformer	shape	ΔE (kJ/mol)
1	C2-C3-C4-C5 65°; C3-C4-C6-C7 -66°; C4-C6-C7-F8 69°	0.0
2	C2-C3-C4-C5 -175°; C3-C4-C6-C7 -172°; C4-C6-C7-F8 -71°	1.0
3	C2-C3-C4-C5 63°; C3-C4-C6-C7 -170°; C4-C6-C7-F8 -70°	1.4
4	C2-C3-C4-C5 -60°; C3-C4-C6-C7 -65°; C4-C6-C7-F8 -168°	3.2
5	C2-C3-C4-C5 -62°; C3-C4-C6-C7 -174°; C4-C6-C7-F8 49°	3.4

**C#C/C=C/C=N/CO**

conformer	shape	ΔE (kJ/mol)
1	C3-C4-C5-N6 180°; C5-N6-C7-O8 -128°; N6-C7-O8-H15 -47°	0.0
2	C3-C4-C5-N6 180°; C5-N6-C7-O8 0°; N6-C7-O8-H15 180°	0.1
3	C3-C4-C5-N6 180°; C5-N6-C7-O8 -179°; N6-C7-O8-H15 -2°	5.6
4	C3-C4-C5-N6 5°; C5-N6-C7-O8 -126°; N6-C7-O8-H15 -49°	9.3

**CC(=O)O[C@H]1CC(=O)N(C(C)=O)C1**

conformer	shape	ΔE (kJ/mol)
1	C1-C2-O4-C5 -180°; C2-O4-C5-C6 169°; C7-N9-C10-C11 5°	0.0
2	C1-C2-O4-C5 -179°; C2-O4-C5-C6 80°; C7-N9-C10-C11 5°	0.0
3	C1-C2-O4-C5 179°; C2-O4-C5-C6 75°; C7-N9-C10-C11 -6°	4.1
4	C1-C2-O4-C5 -180°; C2-O4-C5-C6 171°; C7-N9-C10-C11 -7°	4.8
5	C1-C2-O4-C5 -179°; C2-O4-C5-C6 -58°; C7-N9-C10-C11 -2°	9.9

**CC(C)(CS(=O)(=O)Nc1ccccc1C=O)C1CC1**

conformer	shape	ΔE (kJ/mol)
1	C1-C2-C4-S5 -72°; C2-C4-S5-O6 169°; C4-S5-N8-C9 -58°; S5-N8-C9-C10 -23°; C13-C14-C15-O16 180°; hydrogen bond N8-H···O16 1.86 Å	0.0
2	C1-C2-C4-S5 50°; C2-C4-S5-O6 169°; C4-S5-N8-C9 -58°; S5-N8-C9-C10 -23°; C13-C14-C15-O16 180°; hydrogen bond N8-H···O16 1.86 Å	0.0
3	C1-C2-C4-S5 76°; C2-C4-S5-O6 -54°; C4-S5-N8-C9 64°; S5-N8-C9-C10 23°; C13-C14-C15-O16 -179°; hydrogen bond N8-H···O16 1.87 Å	1.2
4	C1-C2-C4-S5 166°; C2-C4-S5-O6 50°; C4-S5-N8-C9 -65°; S5-N8-C9-C10 -16°; C13-C14-C15-O16 179°; hydrogen bond N8-H···O16 1.87 Å	1.6
5	C1-C2-C4-S5 65°; C2-C4-S5-O6 -68°; C4-S5-N8-C9 -64°; S5-N8-C9-C10 -24°; C13-C14-C15-O16 179°; hydrogen bond N8-H···O16 1.86 Å	3.3